Calculated bond dissociation enthalpy by substituent (gas phase, 298.15 K, from a machine-learned potential, ±0.4 kcal/mol)

substituent: molecule | product | bond dissociation enthalpy (kcal/mol)
vinyl: C=CC(C)(C)COC | C=C[C](C)COC + [CH3] | 74.6
ethynyl: C#CC(C)(C)COC | C#C[C](C)COC + [CH3] | 77.8
dimethylamino: COCC(C)(C)N(C)C | COC[C](C)N(C)C + [CH3] | 79.6
carboxy: COCC(C)(C)C(=O)O | COC[C](C)C(=O)O + [CH3] | 81.5
amino: COCC(C)(C)N | COC[C](C)N + [CH3] | 82.4
methylthio: COCC(C)(C)SC | COC[C](C)SC + [CH3] | 82.5
carbamoyl: COCC(C)(C)C(N)=O | COC[C](C)C(N)=O + [CH3] | 83.2
mercapto: COCC(C)(C)S | COC[C](C)S + [CH3] | 84.1
methoxy: COCC(C)(C)OC | COC[C](C)OC + [CH3] | 85.7
nitro: COCC(C)(C)[N+](=O)[O-] | COC[C](C)[N+](=O)[O-] + [CH3] | 85.8
isopropyl: COCC(C)(C)C(C)C | COC[C](C)C(C)C + [CH3] | 86.7
ethyl: CCC(C)(C)COC | CC[C](C)COC + [CH3] | 88.1
methyl: COCC(C)(C)C | COC[C](C)C + [CH3] | 88.6
chloro: COCC(C)(C)Cl | COC[C](C)Cl + [CH3] | 88.8
aminomethyl: COCC(C)(C)CN | COC[C](C)CN + [CH3] | 89.0
hydroxymethyl: COCC(C)(C)CO | COC[C](C)CO + [CH3] | 89.2
bromo: COCC(C)(C)Br | COC[C](C)Br + [CH3] | 89.5
H: COCC(C)C | C[CH]COC + [CH3] | 89.5
trifluoromethyl: COCC(C)(C)C(F)(F)F | COC[C](C)C(F)(F)F + [CH3] | 90.3
fluoro: COCC(C)(C)F | COC[C](C)F + [CH3] | 91.9

tert-butyl: CC(N)CC(C)(C)C | C[CH]CC(C)(C)C + [NH2] | 83.8
methylsulfonyl: CC(N)CS(C)(=O)=O | C[CH]CS(C)(=O)=O + [NH2] | 85.2
isopropyl: CC(C)CC(C)N | C[CH]CC(C)C + [NH2] | 85.5
chloro: CC(N)CCl | C[CH]CCl + [NH2] | 85.7
ethyl: CCCC(C)N | C[CH]CCC + [NH2] | 85.9
methyl: CCC(C)N | C[CH]CC + [NH2] | 85.9
mercapto: CC(N)CS | C[CH]CS + [NH2] | 86.1
trifluoromethyl: CC(N)CC(F)(F)F | C[CH]CC(F)(F)F + [NH2] | 86.1
aminomethyl: CC(N)CCN | C[CH]CCN + [NH2] | 86.1
benzyl: CC(N)CCc1ccccc1 | C[CH]CCc1ccccc1 + [NH2] | 86.5
cyclopropyl: CC(N)CC1CC1 | C[CH]CC1CC1 + [NH2] | 86.5
dimethylamino: CC(N)CN(C)C | C[CH]CN(C)C + [NH2] | 86.9
formyl: CC(N)CC=O | C[CH]CC=O + [NH2] | 87.3
fluoro: CC(N)CF | C[CH]CF + [NH2] | 87.3
carboxy: CC(N)CC(=O)O | C[CH]CC(=O)O + [NH2] | 87.6
acetyl: CC(=O)CC(C)N | C[CH]CC(C)=O + [NH2] | 87.6
amino: CC(N)CN | C[CH]CN + [NH2] | 87.8
methoxycarbonyl: COC(=O)CC(C)N | C[CH]CC(=O)OC + [NH2] | 87.8
ethynyl: C#CCC(C)N | C#CC[CH]C + [NH2] | 87.8
methoxy: COCC(C)N | C[CH]COC + [NH2] | 87.9

dimethylamino: C#Cc1ccc2nc(N(C)C)[nH]c2c1 | C#Cc1[c]cc2nc(N(C)C)[nH]c2c1 + [H] | 114.1
hydroxymethyl: C#Cc1ccc2nc(CO)[nH]c2c1 | C#Cc1[c]cc2nc(CO)[nH]c2c1 + [H] | 114.2
aminomethyl: C#Cc1ccc2nc(CN)[nH]c2c1 | C#Cc1[c]cc2nc(CN)[nH]c2c1 + [H] | 114.2
amino: C#Cc1ccc2nc(N)[nH]c2c1 | C#Cc1[c]cc2nc(N)[nH]c2c1 + [H] | 114.2
isopropyl: C#Cc1ccc2nc(C(C)C)[nH]c2c1 | C#Cc1[c]cc2nc(C(C)C)[nH]c2c1 + [H] | 114.2
acetamido: C#Cc1ccc2nc(NC(C)=O)[nH]c2c1 | C#Cc1[c]cc2nc(NC(C)=O)[nH]c2c1 + [H] | 114.2
ethyl: C#Cc1ccc2nc(CC)[nH]c2c1 | C#Cc1[c]cc2nc(CC)[nH]c2c1 + [H] | 114.2
methyl: C#Cc1ccc2nc(C)[nH]c2c1 | C#Cc1[c]cc2nc(C)[nH]c2c1 + [H] | 114.3
phenyl: C#Cc1ccc2nc(-c3ccccc3)[nH]c2c1 | C#Cc1[c]cc2nc(-c3ccccc3)[nH]c2c1 + [H] | 114.3
mercapto: C#Cc1ccc2nc(S)[nH]c2c1 | C#Cc1[c]cc2nc(S)[nH]c2c1 + [H] | 114.3
vinyl: C#Cc1ccc2nc(C=C)[nH]c2c1 | C#Cc1[c]cc2nc(C=C)[nH]c2c1 + [H] | 114.3
ethynyl: C#Cc1ccc2nc(C#C)[nH]c2c1 | C#Cc1[c]cc2nc(C#C)[nH]c2c1 + [H] | 114.4
carbamoyl: C#Cc1ccc2nc(C(N)=O)[nH]c2c1 | C#Cc1[c]cc2nc(C(N)=O)[nH]c2c1 + [H] | 114.4
methoxycarbonyl: C#Cc1ccc2nc(C(=O)OC)[nH]c2c1 | C#Cc1[c]cc2nc(C(=O)OC)[nH]c2c1 + [H] | 114.4
fluoro: C#Cc1ccc2nc(F)[nH]c2c1 | C#Cc1[c]cc2nc(F)[nH]c2c1 + [H] | 114.4
chloro: C#Cc1ccc2nc(Cl)[nH]c2c1 | C#Cc1[c]cc2nc(Cl)[nH]c2c1 + [H] | 114.4
acetyl: C#Cc1ccc2nc(C(C)=O)[nH]c2c1 | C#Cc1[c]cc2nc(C(C)=O)[nH]c2c1 + [H] | 114.4
formyl: C#Cc1ccc2nc(C=O)[nH]c2c1 | C#Cc1[c]cc2nc(C=O)[nH]c2c1 + [H] | 114.5
methylsulfonyl: C#Cc1ccc2nc(S(C)(=O)=O)[nH]c2c1 | C#Cc1[c]cc2nc(S(C)(=O)=O)[nH]c2c1 + [H] | 114.5
nitro: C#Cc1ccc2nc([N+](=O)[O-])[nH]c2c1 | C#Cc1[c]cc2nc([N+](=O)[O-])[nH]c2c1 + [H] | 114.7